Electron affinities of radicals (computed, gas phase, 298.15 K, ±2 kJ/mol)

radical: anion; electron affinity (kJ/mol)
CP(C)CC[CH]S(C)=O: CP(C)CC[CH-]S(C)=O; 155
[CH2]S(=O)CCCP(C)C: [CH2-]S(=O)CCCP(C)C; 174
[CH2]S(=O)(=O)CCCC(=O)OO: [CH2-]S(=O)(=O)CCCC(=O)OO; 267
CS(=O)(=O)[CH]CCC(=O)OO: CS(=O)(=O)[CH-]CCC(=O)OO; 239
CS(=O)(=O)CC[CH]C(=O)OO: CS(=O)(=O)CC[CH-]C(=O)OO; 263
CS(=O)(=O)CCCC(=O)O[O]: CS(=O)(=O)CCCC(=O)O[O-]; 274
[CH2]S(=O)(=O)CCCC1CC1: [CH2-]S(=O)(=O)CCCC1CC1; 218
CS(=O)(=O)[CH]CCC1CC1: CS(=O)(=O)[CH-]CCC1CC1; 190
[CH2]S(=O)(=O)CCCC=[N+]=[N-]: [CH2-]S(=O)(=O)CCCC=[N+]=[N-]; 231
CS(=O)(=O)[CH]CCC=[N+]=[N-]: CS(=O)(=O)[CH-]CCC=[N+]=[N-]; 219
[CH2]S(=O)(=O)CCCCC#N: [CH2-]S(=O)(=O)CCCCC#N; 246
CS(=O)(=O)[CH]CCCC#N: CS(=O)(=O)[CH-]CCCC#N; 230
CS(=O)(=O)CCC[CH]C#N: CS(=O)(=O)CCC[CH-]C#N; 188
CS(=O)(=O)[CH]CCCCl: CS(=O)(=O)[CH-]CCCCl; 213
CS(=O)(=O)[CH]CCCO: CS(=O)(=O)[CH-]CCCO; 222
CS(=O)(=O)CCCC[O]: CS(=O)(=O)CCCC[O-]; 257
[CH2]S(=O)(=O)CCCCc1ccccc1: [CH2-]S(=O)(=O)CCCCc1ccccc1; 219
CS(=O)(=O)[CH]CCCc1ccccc1: CS(=O)(=O)[CH-]CCCc1ccccc1; 210
[CH2]S(=O)(=O)CCCF: [CH2-]S(=O)(=O)CCCF; 234
CS(=O)(=O)[CH]CCF: CS(=O)(=O)[CH-]CCF; 219
[CH2]S(=O)(=O)CCCO: [CH2-]S(=O)(=O)CCCO; 243
CS(=O)(=O)[CH]CCO: CS(=O)(=O)[CH-]CCO; 218
CS(=O)(=O)CCC[O]: CS(=O)(=O)CCC[O-]; 254
[CH2]S(=O)(=O)CCCP(=O)(O)O: [CH2-]S(=O)(=O)CCCP(=O)(O)O; 281
CS(=O)(=O)[CH]CCP(=O)(O)O: CS(=O)(=O)[CH-]CCP(=O)(O)O; 252
CS(=O)(=O)CCCP([O])(=O)O: CS(=O)(=O)CCCP(=O)([O-])O; 451
[CH2]S(=O)(=O)OCCCC=O: [CH2-]S(=O)(=O)OCCCC=O; 245
CS(=O)(=O)OCC[CH]C=O: CS(=O)(=O)OCC[CH-]C=O; 248